# Bond dissociation enthalpies (calculated, isolated molecules, 298.15 K, from a machine-learned potential, ±0.5 kcal/mol)

## C=CC=COCc1ccc(C(F)(F)F)cc1

bond	radicals formed	bond dissociation enthalpy (kcal/mol)
C-C	[CH]=C + [CH]=COCc1ccc(C(F)(F)F)cc1	116.9
C-O	[CH]=CC=C + [O]Cc1ccc(C(F)(F)F)cc1	101.1
C-O	C=CC=C[O] + [CH2]c1ccc(C(F)(F)F)cc1	42.8
C-C	[CH2]OC=CC=C + FC(F)(F)c1cc[c]cc1	101.0
C-C	C=CC=COCc1cc[c]cc1 + F[C](F)F	110.7
C-F	C=CC=COCc1ccc([C](F)F)cc1 + [F]	119.1
C-H	[CH]=CC=COCc1ccc(C(F)(F)F)cc1 + [H]	111.9
C-H	C=[C]C=COCc1ccc(C(F)(F)F)cc1 + [H]	102.5
C-H	C=C[C]=COCc1ccc(C(F)(F)F)cc1 + [H]	102.9
C-H	C=CC=[C]OCc1ccc(C(F)(F)F)cc1 + [H]	109.4
C-H	C=CC=CO[CH]c1ccc(C(F)(F)F)cc1 + [H]	84.7
C-H	C=CC=COCc1[c]cc(C(F)(F)F)cc1 + [H]	113.2
C-H	C=CC=COCc1c[c]c(C(F)(F)F)cc1 + [H]	114.1

## C=CC=COCc1ccncc1

bond	radicals formed	bond dissociation enthalpy (kcal/mol)
C-C	[CH]=C + [CH]=COCc1ccncc1	116.8
C-O	[CH]=CC=C + [O]Cc1ccncc1	101.1
C-O	C=CC=C[O] + [CH2]c1ccncc1	43.5
C-C	[CH2]OC=CC=C + [c]1ccncc1	100.1
C-H	[CH]=CC=COCc1ccncc1 + [H]	111.8
C-H	C=[C]C=COCc1ccncc1 + [H]	103.2
C-H	C=C[C]=COCc1ccncc1 + [H]	103.0
C-H	C=CC=[C]OCc1ccncc1 + [H]	110.3
C-H	C=CC=CO[CH]c1ccncc1 + [H]	84.7
C-H	C=CC=COCc1[c]cncc1 + [H]	113.0
C-H	C=CC=COCc1c[c]ncc1 + [H]	107.3

## C=CCC=COC

bond	radicals formed	bond dissociation enthalpy (kcal/mol)
C-C	[CH]=C + [CH2]C=COC	85.1
C-C	[CH2]C=C + [CH]=COC	86.7
C-O	[CH]=CCC=C + C[O]	100.5
C-O	C=CCC=C[O] + [CH3]	60.6
C-H	[CH]=CCC=COC + [H]	111.2
C-H	C=[C]CC=COC + [H]	108.0
C-H	C=C[CH]C=COC + [H]	75.3
C-H	C=CC[C]=COC + [H]	110.2
C-H	C=CCC=[C]OC + [H]	109.6
C-H	[CH2]OC=CCC=C + [H]	98.2

## C=CCC=COCB(O)O

bond	radicals formed	bond dissociation enthalpy (kcal/mol)
C-C	[CH]=C + [CH2]C=COCB(O)O	85.1
C-C	[CH2]C=C + [CH]=COCB(O)O	88.4
C-O	[CH]=CCC=C + [O]CB(O)O	98.4
C-O	C=CCC=C[O] + [CH2]B(O)O	58.0
C-B	[CH2]OC=CCC=C + O[B]O	102.1
B-O	C=CCC=COC[B]O + [OH]	152.5
C-H	[CH]=CCC=COCB(O)O + [H]	111.6
C-H	C=[C]CC=COCB(O)O + [H]	108.7
C-H	C=C[CH]C=COCB(O)O + [H]	75.4
C-H	C=CC[C]=COCB(O)O + [H]	110.8
C-H	C=CCC=[C]OCB(O)O + [H]	109.7
C-H	C=CCC=CO[CH]B(O)O + [H]	89.7
O-H	C=CCC=COCB([O])O + [H]	118.7

## C=CCC=COCC#N

bond	radicals formed	bond dissociation enthalpy (kcal/mol)
C-C	[CH]=C + [CH2]C=COCC#N	85.9
C-C	[CH2]C=C + [CH]=COCC#N	87.3
C-O	[CH]=CCC=C + N#CC[O]	101.9
C-O	C=CCC=C[O] + [CH2]C#N	50.9
C-C	[CH2]OC=CCC=C + [C]#N	114.4
C-H	[CH]=CCC=COCC#N + [H]	111.4
C-H	C=[C]CC=COCC#N + [H]	108.1
C-H	C=C[CH]C=COCC#N + [H]	77.9
C-H	C=CC[C]=COCC#N + [H]	109.3
C-H	C=CCC=[C]OCC#N + [H]	110.0
C-H	C=CCC=CO[CH]C#N + [H]	89.3

## C=CCC=COCF

bond	radicals formed	bond dissociation enthalpy (kcal/mol)
C-C	[CH]=C + [CH2]C=COCF	84.6
C-C	[CH2]C=C + [CH]=COCF	87.6
C-O	[CH]=CCC=C + [O]CF	96.6
C-O	C=CCC=C[O] + [CH2]F	68.7
C-F	[CH2]OC=CCC=C + [F]	115.5
C-H	[CH]=CCC=COCF + [H]	111.3
C-H	C=[C]CC=COCF + [H]	108.2
C-H	C=C[CH]C=COCF + [H]	75.6
C-H	C=CC[C]=COCF + [H]	110.4
C-H	C=CCC=[C]OCF + [H]	109.8
C-H	C=CCC=CO[CH]F + [H]	100.0

## C=CCCOC=C

bond	radicals formed	bond dissociation enthalpy (kcal/mol)
C-C	[CH]=C + [CH2]COC=C	101.1
C-C	[CH2]C=C + [CH2]OC=C	74.2
C-O	[CH2]CC=C + C=C[O]	66.4
C-O	C=CCC[O] + [CH]=C	101.2
C-H	[CH]=CCCOC=C + [H]	111.0
C-H	C=[C]CCOC=C + [H]	108.0
C-H	C=C[CH]COC=C + [H]	86.5
C-H	C=CC[CH]OC=C + [H]	97.2
C-H	C=[C]OCCC=C + [H]	109.8
C-H	[CH]=COCCC=C + [H]	113.0

## C=CCCOC=CC(=C)C

bond	radicals formed	bond dissociation enthalpy (kcal/mol)
C-C	[CH]=C + [CH2]COC=CC(=C)C	101.1
C-C	[CH2]C=C + [CH2]OC=CC(=C)C	74.0
C-O	[CH2]CC=C + C=C(C)C=C[O]	58.1
C-O	C=CCC[O] + [CH]=CC(=C)C	100.7
C-C	[CH]=COCCC=C + C=[C]C	114.3
C-C	C=[C]C=COCCC=C + [CH3]	94.3
C-H	[CH]=CCCOC=CC(=C)C + [H]	111.0
C-H	C=[C]CCOC=CC(=C)C + [H]	108.0
C-H	C=C[CH]COC=CC(=C)C + [H]	86.5
C-H	C=CC[CH]OC=CC(=C)C + [H]	97.0
C-H	C=CCCO[C]=CC(=C)C + [H]	109.1
C-H	C=CCCOC=[C]C(=C)C + [H]	105.1
C-H	[CH]=C(C)C=COCCC=C + [H]	112.7
C-H	[CH2]C(=C)C=COCCC=C + [H]	90.9